# Deprotonation enthalpy by substituent (computed, isolated molecules, 298.15 K, machine-learned potential, ±0.5 kcal/mol)

substituent,molecule,product,deprotonation enthalpy (kcal/mol)
nitro,C#CCCCC[N+](=O)[O-],C#CCCC[CH-][N+](=O)[O-],352.2
formyl,C#CCCCCC=O,C#CCCC[CH-]C=O,360.6
acetyl,C#CCCCCC(C)=O,C#CCCC[CH-]C(C)=O,362.8
carboxy,C#CCCCCC(=O)O,C#CCCC[CH-]C(=O)O,363.6
methylsulfonyl,C#CCCCCS(C)(=O)=O,C#CCCC[CH-]S(C)(=O)=O,365.1
methoxycarbonyl,C#CCCCCC(=O)OC,C#CCCC[CH-]C(=O)OC,368.9
carbamoyl,C#CCCCCC(N)=O,C#CCCC[CH-]C(N)=O,369.2
cyano,C#CCCCCC#N,C#CCCC[CH-]C#N,370.5